Relaxed molecules, calculated positions (Å). Atoms in the order of the SMILES, hydrogens last

| atom | x (Å) | y (Å) | z (Å) |
| --- | --- | --- | --- |
| C1 | 0.373 | -0.584 | -3.648 |
| C2 | -0.230 | -0.998 | -2.535 |
| C3 | 0.330 | -0.804 | -1.159 |
| C4 | -0.603 | 0.012 | -0.282 |
| F5 | -1.796 | -0.715 | -0.167 |
| C6 | -0.101 | 0.352 | 1.123 |
| C7 | -1.204 | 1.126 | 1.845 |
| C8 | 0.235 | -0.910 | 1.913 |
| C9 | 1.134 | 1.244 | 1.011 |
| H10 | 1.333 | -0.083 | -3.613 |
| H11 | -0.070 | -0.739 | -4.620 |
| H12 | -1.189 | -1.497 | -2.598 |
| H13 | 0.490 | -1.772 | -0.681 |
| H14 | 1.295 | -0.299 | -1.228 |
| H15 | -0.866 | 0.942 | -0.794 |
| H16 | -2.105 | 0.524 | 1.942 |
| H17 | -1.459 | 2.038 | 1.302 |
| H18 | -0.869 | 1.409 | 2.843 |
| H19 | -0.623 | -1.579 | 1.958 |
| H20 | 1.072 | -1.451 | 1.473 |
| H21 | 0.512 | -0.643 | 2.933 |
| H22 | 1.418 | 1.602 | 2.001 |
| H23 | 1.988 | 0.710 | 0.595 |
| H24 | 0.936 | 2.116 | 0.386 |

SMILES: C=CC[C@@H](F)C(C)(C)C


| atom | x (Å) | y (Å) | z (Å) |
| --- | --- | --- | --- |
| O1 | 1.316 | 0.378 | 3.676 |
| N2 | 1.399 | 0.035 | 2.570 |
| O3 | 0.180 | 0.380 | 1.836 |
| C4 | 0.302 | -0.035 | 0.537 |
| C5 | -0.688 | 0.139 | -0.331 |
| C6 | -0.562 | -0.316 | -1.738 |
| Cl7 | -0.556 | 1.081 | -2.870 |
| H8 | 1.249 | -0.502 | 0.295 |
| H9 | -1.602 | 0.630 | -0.026 |
| H10 | 0.363 | -0.857 | -1.904 |
| H11 | -1.402 | -0.933 | -2.044 |

SMILES: O=NO/C=C/CCl


| atom | x (Å) | y (Å) | z (Å) |
| --- | --- | --- | --- |
| C1 | 1.867 | 0.074 | -2.658 |
| S2 | 1.150 | -1.356 | -1.816 |
| C3 | 0.256 | -0.540 | -0.528 |
| C4 | 0.867 | -0.457 | 0.658 |
| O5 | 0.205 | 0.120 | 1.726 |
| C6 | 0.899 | 0.232 | 2.894 |
| C7 | 0.032 | 0.852 | 3.945 |
| O8 | 2.035 | -0.125 | 3.032 |
| C9 | -1.120 | -0.047 | -0.763 |
| C10 | -1.650 | 0.206 | -2.150 |
| C11 | -2.153 | -0.968 | -1.371 |
| H12 | 2.566 | 0.583 | -2.000 |
| H13 | 1.093 | 0.765 | -2.984 |
| H14 | 2.397 | -0.308 | -3.528 |
| H15 | 1.861 | -0.818 | 0.862 |
| H16 | 0.598 | 0.957 | 4.863 |
| H17 | -0.841 | 0.224 | 4.111 |
| H18 | -0.320 | 1.824 | 3.604 |
| H19 | -1.484 | 0.613 | 0.011 |
| H20 | -2.302 | 1.056 | -2.280 |
| H21 | -0.997 | -0.014 | -2.981 |
| H22 | -1.807 | -1.943 | -1.682 |
| H23 | -3.149 | -0.933 | -0.959 |

SMILES: CS/C(=C/OC(C)=O)C1CC1


| atom | x (Å) | y (Å) | z (Å) |
| --- | --- | --- | --- |
| Si1 | -0.711 | -1.480 | -0.971 |
| Si2 | 0.485 | -0.440 | 0.737 |
| C3 | 0.856 | 1.332 | 0.236 |
| S4 | -0.682 | 2.208 | -0.179 |
| H5 | -2.141 | -1.124 | -0.927 |
| H6 | -0.587 | -2.950 | -0.855 |
| H7 | -0.145 | -1.065 | -2.272 |
| H8 | 1.747 | -1.163 | 1.020 |
| H9 | -0.313 | -0.404 | 1.983 |
| H10 | 1.442 | 1.337 | -0.683 |
| H11 | 1.417 | 1.881 | 0.990 |
| H12 | -1.367 | 1.867 | 0.919 |

SMILES: [SiH3][SiH2]CS


| atom | x (Å) | y (Å) | z (Å) |
| --- | --- | --- | --- |
| N1 | 0.258 | -2.418 | -2.028 |
| C2 | 0.678 | -1.689 | -1.236 |
| C3 | 1.150 | -0.777 | -0.186 |
| O4 | 1.980 | 0.193 | -0.776 |
| C5 | -0.038 | -0.130 | 0.535 |
| O6 | 0.568 | 0.712 | 1.491 |
| C7 | -0.936 | 0.644 | -0.418 |
| S8 | -2.158 | 1.648 | 0.465 |
| H9 | 1.700 | -1.369 | 0.550 |
| H10 | 2.167 | 0.829 | -0.076 |
| H11 | -0.618 | -0.922 | 1.024 |
| H12 | -0.111 | 1.325 | 1.798 |
| H13 | -1.434 | -0.027 | -1.113 |
| H14 | -0.339 | 1.352 | -0.991 |
| H15 | -2.868 | 0.628 | 0.963 |

SMILES: N#C[C@@H](O)[C@@H](O)CS


| atom | x (Å) | y (Å) | z (Å) |
| --- | --- | --- | --- |
| C1 | 0.224 | -1.388 | -2.003 |
| O2 | -0.096 | 0.006 | -2.171 |
| P3 | -0.525 | 0.837 | -0.911 |
| O4 | -1.629 | 0.305 | -0.102 |
| C5 | 0.957 | 1.074 | 0.089 |
| C6 | 1.385 | -0.149 | 0.887 |
| O7 | 2.526 | -0.572 | 0.847 |
| N8 | 0.409 | -0.694 | 1.663 |
| C9 | 0.653 | -1.924 | 2.358 |
| S10 | 0.406 | -3.432 | 1.360 |
| O11 | -0.793 | 2.216 | -1.616 |
| C12 | -1.643 | 3.171 | -0.964 |
| H13 | 1.182 | -1.498 | -1.499 |
| H14 | 0.284 | -1.805 | -3.002 |
| H15 | -0.554 | -1.888 | -1.433 |
| H16 | 1.790 | 1.380 | -0.537 |
| H17 | 0.730 | 1.882 | 0.789 |
| H18 | -0.544 | -0.445 | 1.426 |
| H19 | 1.697 | -1.950 | 2.654 |
| H20 | 0.022 | -1.979 | 3.238 |
| H21 | -0.932 | -3.392 | 1.376 |
| H22 | -1.120 | 3.629 | -0.126 |
| H23 | -1.874 | 3.927 | -1.706 |
| H24 | -2.552 | 2.689 | -0.615 |

SMILES: COP(=O)(CC(=O)NCS)OC